# Calculated bond strengths of CC(=O)OCC(=O)OCBr (gas phase, 298.15 K, ±2 kJ/mol)

{"bond": "C-O", "radicals_formed": "C[C]=O + [O]CC(=O)OCBr", "bond_dissociation_enthalpy_kj_per_mol": 427.1}
{"bond": "C-H", "radicals_formed": "[CH2]C(=O)OCC(=O)OCBr + [H]", "bond_dissociation_enthalpy_kj_per_mol": 422.1}
{"bond": "C-H", "radicals_formed": "CC(=O)OCC(=O)O[CH]Br + [H]", "bond_dissociation_enthalpy_kj_per_mol": 418.5}
{"bond": "C-C", "radicals_formed": "[CH3] + O=[C]OCC(=O)OCBr", "bond_dissociation_enthalpy_kj_per_mol": 405.4}
{"bond": "C-O", "radicals_formed": "CC(=O)OC[C]=O + [O]CBr", "bond_dissociation_enthalpy_kj_per_mol": 403.7}
{"bond": "C-H", "radicals_formed": "CC(=O)O[CH]C(=O)OCBr + [H]", "bond_dissociation_enthalpy_kj_per_mol": 397.1}
{"bond": "C-C", "radicals_formed": "[CH2]OC(C)=O + O=[C]OCBr", "bond_dissociation_enthalpy_kj_per_mol": 384.6}
{"bond": "C-O", "radicals_formed": "CC(=O)OCC([O])=O + [CH2]Br", "bond_dissociation_enthalpy_kj_per_mol": 370.5}
{"bond": "C-O", "radicals_formed": "CC([O])=O + [CH2]C(=O)OCBr", "bond_dissociation_enthalpy_kj_per_mol": 345.4}
{"bond": "C-Br", "radicals_formed": "[CH2]OC(=O)COC(C)=O + [Br]", "bond_dissociation_enthalpy_kj_per_mol": 285.8}